Bond dissociation enthalpy by substituent, computed (gas phase, 298.15 K, ±0.5 kcal/mol)

substituent: molecule, product, bond dissociation enthalpy (kcal/mol)
formyl: CC(C=O)C[N+](=O)[O-], C[C](C=O)C[N+](=O)[O-] + [H], 88.6
isopropyl: CC(C)C(C)C[N+](=O)[O-], C[C](C[N+](=O)[O-])C(C)C + [H], 95.8
nitro: CC(C[N+](=O)[O-])[N+](=O)[O-], C[C](C[N+](=O)[O-])[N+](=O)[O-] + [H], 94.0
hydroxymethyl: CC(CO)C[N+](=O)[O-], C[C](CO)C[N+](=O)[O-] + [H], 96.5
H: CCC[N+](=O)[O-], C[CH]C[N+](=O)[O-] + [H], 99.2

mercapto: SCC#CCc1ccccc1, [CH2]S + [C]#CCc1ccccc1, 116.3
ethyl: CCCC#CCc1ccccc1, [CH2]CC + [C]#CCc1ccccc1, 124.5
methylthio: CSCC#CCc1ccccc1, [CH2]SC + [C]#CCc1ccccc1, 115.9
isopropyl: CC(C)CC#CCc1ccccc1, [CH2]C(C)C + [C]#CCc1ccccc1, 125.2
tert-butyl: CC(C)(C)CC#CCc1ccccc1, [CH2]C(C)(C)C + [C]#CCc1ccccc1, 126.7

formyl: CC(=O)OCC=O, [CH3] + O=[C]OCC=O, 96.3
hydroxymethyl: CC(=O)OCCO, [CH3] + O=[C]OCCO, 94.6
methylsulfonyl: CC(=O)OCS(C)(=O)=O, [CH3] + CS(=O)(=O)CO[C]=O, 96.0
oxiranyl: CC(=O)OCC1CO1, [CH3] + O=[C]OCC1CO1, 94.7
phenoxy: CC(=O)OCOc1ccccc1, [CH3] + O=[C]OCOc1ccccc1, 94.0